Reaction thermochemistry (calculated, isolated molecules, 298.15 K, machine-learned potential, ±0.6 kcal/mol)

reaction: type, ΔH (kcal/mol)
Cc1ccno1 + O[N+](=O)[O-] (nitric acid) → Cc1cc([N+](=O)[O-])no1 + O (water): nitration of the aromatic ring with nitric acid, -22.2
Cc1ccno1 + ClCl (chlorine) → Cc1oncc1Cl + Cl (hydrogen chloride): chlorination of the aromatic ring, -25.1
Cc1ccno1 + O[N+](=O)[O-] (nitric acid) → Cc1oncc1[N+](=O)[O-] + O (water): nitration of the aromatic ring with nitric acid, -25.7
Cc1ccno1 + ClCl (chlorine) → ClCc1ccno1 + Cl (hydrogen chloride): chlorination of a saturated carbon, -23.9
Clc1cc(Br)on1 + O[N+](=O)[O-] (nitric acid) → O=[N+]([O-])c1c(Cl)noc1Br + O (water): nitration of the aromatic ring with nitric acid, -18.2
Clc1cc(Br)on1 + ClCl (chlorine) → Clc1noc(Br)c1Cl + Cl (hydrogen chloride): chlorination of the aromatic ring, -23.5
Clc1cc(Br)on1 + Cl (hydrogen chloride) → Clc1cc(Cl)on1 + Br (hydrogen bromide): exchange of bromine for chlorine, 0.8